## Conformers (computed, isolated molecules, atoms numbered as in the SMILES, hydrogens last, ±0.004 eV)

### C=CC/C=C/O

conformer: shape | ΔE (eV)
1: C1-C2-C3-C4 116°; C2-C3-C4-C5 117°; C4-C5-O6-H14 0° | 0.000
2: C1-C2-C3-C4 -8°; C2-C3-C4-C5 117°; C4-C5-O6-H14 0° | 0.007
3: C1-C2-C3-C4 117°; C2-C3-C4-C5 -14°; C4-C5-O6-H14 1° | 0.025
4: C1-C2-C3-C4 118°; C2-C3-C4-C5 -119°; C4-C5-O6-H14 -1° | 0.032
5: C1-C2-C3-C4 117°; C2-C3-C4-C5 -14°; C4-C5-O6-H14 -179° | 0.068

### CNc1occc1N(O)C(=O)OC

1: C1-N2-C3-O4 41°; C6-C7-N8-O9 -73°; C7-N8-O9-H20 152°; C7-N8-C10-O11 -152°; N8-C10-O12-C13 176°; hydrogen bond O9-H···O11 1.94 Å | 0.000
2: C1-N2-C3-O4 -22°; C6-C7-N8-O9 130°; C7-N8-O9-H20 160°; C7-N8-C10-O11 -156°; N8-C10-O12-C13 176°; hydrogen bond O9-H···O11 1.93 Å | 0.019
3: C1-N2-C3-O4 -23°; C6-C7-N8-O9 132°; C7-N8-O9-H20 159°; C7-N8-C10-O11 -156°; N8-C10-O12-C13 176°; hydrogen bond O9-H···O11 1.93 Å | 0.019
4: C1-N2-C3-O4 -8°; C6-C7-N8-O9 -61°; C7-N8-O9-H20 127°; C7-N8-C10-O11 -15°; N8-C10-O12-C13 179°; hydrogen bond N2-H···O11 2.00 Å | 0.034